**Proton affinities (calculated, gas phase, 298.15 K, ±0.5 kcal/mol)**

**CCC(C)CCC#N**

ion formed: atom | proton affinity (kcal/mol)
- CCC(C)CCC#[NH+]: N | 192.5

**CCC(C)CCC(=O)O**

- CCC(C)CCC(O)=[OH+]: O | 194.7

**CCC(C)CCC(C)=O**

- CCC(C)CCC(C)=[OH+]: O | 200.1